## Bond lengths and angles (calculated, gas phase, atoms numbered as in the SMILES, hydrogens last)

### C[C@@]1(O)CC[C@](CO)(C(F)F)CC[C@H]1C(=O)O

bond: length (Å)
C1-C2: 1.523
C2-O3: 1.446
C2-C4: 1.529
C4-C5: 1.527
C5-C6: 1.535
C6-C7: 1.540
C7-O8: 1.411
C6-C9: 1.520
C9-F10: 1.356
C9-F11: 1.372
C6-C12: 1.537
C12-C13: 1.528
C13-C14: 1.526
C14-C15: 1.529
C15=O16: 1.200
C15-O17: 1.343
C14-C2: 1.540

angle: value (degrees)
C1-C2-O3: 109.8
C1-C2-C4: 109.3
C1-C2-C14: 112.5
O3-C2-C4: 109.0
O3-C2-C14: 103.6
C4-C2-C14: 112.5
C2-C4-C5: 116.1
C4-C5-C6: 114.3
C5-C6-C7: 111.9
C5-C6-C9: 109.0
C5-C6-C12: 114.4
C7-C6-C9: 107.1
C7-C6-C12: 107.8
C9-C6-C12: 106.3

### C[C@@]1(O)CC[C@H](Cc2ccc3sccc3c2C(F)(F)F)CCS1

bond: length (Å)
C1-C2: 1.515
C2-O3: 1.417
C2-C4: 1.526
C4-C5: 1.530
C5-C6: 1.530
C6-C7: 1.539
C7-C8: 1.510
C8:C9: 1.412
C9:C10: 1.378
C10:C11: 1.394
C11:S12: 1.728
S12:C13: 1.723
C13:C14: 1.356
C14:C15: 1.439
C15:C16: 1.416
C16-C17: 1.507
C17-F18: 1.342
C17-F19: 1.334
C17-F20: 1.345
C6-C21: 1.526
C21-C22: 1.524
C22-S23: 1.810
S23-C2: 1.838
C16:C8: 1.394
C15:C11: 1.405

angle: value (degrees)
C1-C2-O3: 105.8
C1-C2-C4: 110.5
C1-C2-S23: 110.6
O3-C2-C4: 111.0
O3-C2-S23: 105.4
C4-C2-S23: 113.2
C2-C4-C5: 116.7
C4-C5-C6: 113.9
C5-C6-C7: 110.9
C5-C6-C21: 114.5
C7-C6-C21: 108.2
C6-C7-C8: 113.7
C7-C8-C9: 116.8
C7-C8-C16: 125.0

### C[C@]1(O)CC[C@H](/N=C/c2ccns2)CC1

bond: length (Å)
C1-C2: 1.514
C2-O3: 1.434
C2-C4: 1.529
C4-C5: 1.526
C5-C6: 1.530
C6-N7: 1.454
N7=C8: 1.271
C8-C9: 1.456
C9:C10: 1.374
C10:C11: 1.415
C11:N12: 1.319
N12:S13: 1.645
C6-C14: 1.530
C14-C15: 1.526
C15-C2: 1.529
S13:C9: 1.708

angle: value (degrees)
C1-C2-O3: 104.9
C1-C2-C4: 110.7
C1-C2-C15: 110.7
O3-C2-C4: 110.3
O3-C2-C15: 110.3
C4-C2-C15: 109.8
C2-C4-C5: 112.5
C4-C5-C6: 112.0
C5-C6-N7: 108.9
C5-C6-C14: 110.2
N7-C6-C14: 108.9
C6-N7-C8: 117.6
N7-C8-C9: 120.7
C8-C9-C10: 128.4

### C[C@@]1(O)CC[C@@H]2NCc3nnc(NN)nc3[C@H]21

bond: length (Å)
C1-C2: 1.522
C2-O3: 1.421
C2-C4: 1.551
C4-C5: 1.551
C5-C6: 1.523
C6-N7: 1.450
N7-C8: 1.463
C8-C9: 1.518
C9:N10: 1.321
N10:N11: 1.335
N11:C12: 1.334
C12-N13: 1.363
N13-N14: 1.403
C12:N15: 1.350
N15:C16: 1.318
C16-C17: 1.488
C17-C2: 1.530
C17-C6: 1.523
C16:C9: 1.413

angle: value (degrees)
C1-C2-O3: 109.7
C1-C2-C4: 111.7
C1-C2-C17: 113.4
O3-C2-C4: 108.7
O3-C2-C17: 111.7
C4-C2-C17: 101.5
C2-C4-C5: 107.5
C4-C5-C6: 104.0
C5-C6-N7: 117.8
C5-C6-C17: 101.4
N7-C6-C17: 113.3
C6-N7-C8: 109.7
N7-C8-C9: 115.2
C8-C9-N10: 117.3

### C[C@@]1(O)CC[C@H]2NCc3nnc(NN)nc3[C@@H]21

bond: length (Å)
C1-C2: 1.518
C2-O3: 1.426
C2-C4: 1.551
C4-C5: 1.542
C5-C6: 1.516
C6-N7: 1.452
N7-C8: 1.464
C8-C9: 1.510
C9:N10: 1.319
N10:N11: 1.336
N11:C12: 1.331
C12-N13: 1.365
N13-N14: 1.405
C12:N15: 1.350
N15:C16: 1.316
C16-C17: 1.489
C17-C2: 1.536
C17-C6: 1.520
C16:C9: 1.415

angle: value (degrees)
C1-C2-O3: 110.2
C1-C2-C4: 112.9
C1-C2-C17: 113.4
O3-C2-C4: 106.7
O3-C2-C17: 110.5
C4-C2-C17: 102.7
C2-C4-C5: 107.3
C4-C5-C6: 102.4
C5-C6-N7: 117.8
C5-C6-C17: 101.4
N7-C6-C17: 108.3
C6-N7-C8: 109.7
N7-C8-C9: 111.6
C8-C9-N10: 116.7

### C[C@@]1(O)CC[C@H]2NCc3nnc(NN)nc3[C@H]21

bond: length (Å)
C1-C2: 1.524
C2-O3: 1.416
C2-C4: 1.525
C4-C5: 1.531
C5-C6: 1.543
C6-N7: 1.458
N7-C8: 1.456
C8-C9: 1.506
C9:N10: 1.322
N10:N11: 1.334
N11:C12: 1.335
C12-N13: 1.363
N13-N14: 1.403
C12:N15: 1.349
N15:C16: 1.320
C16-C17: 1.493
C17-C2: 1.546
C17-C6: 1.550
C16:C9: 1.408

angle: value (degrees)
C1-C2-O3: 109.6
C1-C2-C4: 111.5
C1-C2-C17: 113.6
O3-C2-C4: 109.7
O3-C2-C17: 111.4
C4-C2-C17: 100.8
C2-C4-C5: 104.3
C4-C5-C6: 105.9
C5-C6-N7: 111.4
C5-C6-C17: 104.6
N7-C6-C17: 115.3
C6-N7-C8: 111.6
N7-C8-C9: 112.3
C8-C9-N10: 119.1